# Enthalpies of isomers, computed (isolated molecules, 298.15 K)

## C6H11BO3 (±0.8 kJ/mol)

isomer: enthalpy above the lowest of these (kJ/mol)
CC(=O)[C@H]1CC[C@@H]1B(O)O: 0.0
CC(=O)[C@H]1CC[C@H]1B(O)O: 10.0

## C13H13NO (±3 kJ/mol)

C=C(C)[C@H](C=O)Cc1ccc(C#N)cc1: 0.0
C=CCC[C@H](C=O)c1ccc(C#N)cc1: 13.5
N#Cc1ccc(C[C@H](C=O)C2CC2)cc1: 36.9

## C13H11FO2 (±1.1 kJ/mol)

C#CC/C(O)=C/C(=O)Cc1ccc(F)cc1: 0.0
C#CC/C(O)=C\C(=O)Cc1ccc(F)cc1: 35.1

## C12H17NO2Si (±3 kJ/mol)

C[Si](C)(C)CC(=O)C(=O)Cc1ccncc1: 0.0
C[Si](C)(C)[C@H]1C(=O)N[C@H]1Oc1ccccc1: 18.1
C[Si](C)(C)COC(=O)/C=C/c1ccncc1: 31.2
C[Si](C)(C)/C=C/C(=O)OCc1ccncc1: 32.6
C[Si](C)(C)[C@H](O)/C=C/C(=O)c1ccncc1: 78.0
C[Si](C)(C)/C=N\OC(=O)Cc1ccccc1: 122.5